Bond strengths (computed, gas phase, 298.15 K, machine-learned potential, ±2 kJ/mol)

CSc1c[nH]c(C=O)n1

bond: radicals formed, bond dissociation enthalpy (kJ/mol)
C-S: [CH3] + O=Cc1nc([S])c[nH]1, 279
C-S: C[S] + O=Cc1n[c]c[nH]1, 381
C-C: CSc1c[nH][c]n1 + [CH]=O, 440
C-H: [CH2]Sc1c[nH]c(C=O)n1 + [H], 396
C-H: CSc1[c][nH]c(C=O)n1 + [H], 507
N-H: CSC1=C[N]C(C=O)=N1 + [H], 377
C-H: CSc1c[nH]c([C]=O)n1 + [H], 394

CC(=O)NCC(=O)C=CCOC(C)=O

C-C: [CH3] + CC(=O)OCC=CC(=O)CN[C]=O, 373
C-N: C[C]=O + CC(=O)OCC=CC(=O)C[NH], 409
C-N: CC([NH])=O + [CH2]C(=O)C=CCOC(C)=O, 385
C-C: [CH2]NC(C)=O + CC(=O)OCC=C[C]=O, 331
C-C: CC(=O)NC[C]=O + [CH]=CCOC(C)=O, 417
C-C: [CH]=CC(=O)CNC(C)=O + [CH2]OC(C)=O, 422
C-O: [CH2]C=CC(=O)CNC(C)=O + CC([O])=O, 295
C-O: CC(=O)NCC(=O)C=CC[O] + C[C]=O, 418
C-C: CC(=O)NCC(=O)C=CCO[C]=O + [CH3], 399
C-H: [CH2]C(=O)NCC(=O)C=CCOC(C)=O + [H], 412
N-H: CC(=O)[N]CC(=O)C=CCOC(C)=O + [H], 464
C-H: CC(=O)N[CH]C(=O)C=CCOC(C)=O + [H], 336
C-H: CC(=O)NCC(=O)[C]=CCOC(C)=O + [H], 453
C-H: CC(=O)NCC(=O)C=[C]COC(C)=O + [H], 461
C-H: CC(=O)NCC(=O)C=C[CH]OC(C)=O + [H], 333
C-H: [CH2]C(=O)OCC=CC(=O)CNC(C)=O + [H], 412

CC(C)c1cncc(Cl)c1

C-C: [CH3] + C[CH]c1cncc(Cl)c1, 321
C-C: C[CH]C + Clc1c[c]cnc1, 426
C-Cl: CC(C)c1c[c]cnc1 + [Cl], 404
C-H: [CH2]C(C)c1cncc(Cl)c1 + [H], 426
C-H: C[C](C)c1cncc(Cl)c1 + [H], 363
C-H: CC(C)c1[c]ncc(Cl)c1 + [H], 449
C-H: CC(C)c1cn[c]c(Cl)c1 + [H], 454
C-H: CC(C)c1[c]c(Cl)cnc1 + [H], 474

CP(C)c1cccc(S(C)=O)c1

C-P: [CH3] + C[P]c1cccc(S(C)=O)c1, 294
C-P: C[P]C + CS(=O)c1c[c]ccc1, 358
C-S: CP(C)c1c[c]ccc1 + C[S]=O, 275
C-S: CP(C)c1cccc([S]=O)c1 + [CH3], 215
C-H: [CH2]P(C)c1cccc(S(C)=O)c1 + [H], 408
C-H: CP(C)c1[c]ccc(S(C)=O)c1 + [H], 469
C-H: CP(C)c1c[c]cc(S(C)=O)c1 + [H], 471
C-H: CP(C)c1cc[c]c(S(C)=O)c1 + [H], 472
C-H: [CH2]S(=O)c1cccc(P(C)C)c1 + [H], 428
C-H: CP(C)c1[c]c(S(C)=O)ccc1 + [H], 467

CN(C)C=CCCc1ccccc1

C-N: [CH3] + C[N]C=CCCc1ccccc1, 281
C-N: C[N]C + [CH]=CCCc1ccccc1, 400
C-C: [CH]=CN(C)C + [CH2]Cc1ccccc1, 427
C-C: [CH2]C=CN(C)C + [CH2]c1ccccc1, 257
C-C: [CH2]CC=CN(C)C + [c]1ccccc1, 433
C-H: [CH2]N(C)C=CCCc1ccccc1 + [H], 381
C-H: CN(C)[C]=CCCc1ccccc1 + [H], 444
C-H: CN(C)C=[C]CCc1ccccc1 + [H], 459
C-H: CN(C)C=C[CH]Cc1ccccc1 + [H], 351
C-H: CN(C)C=CC[CH]c1ccccc1 + [H], 370
C-H: CN(C)C=CCCc1[c]cccc1 + [H], 471
C-H: CN(C)C=CCCc1c[c]ccc1 + [H], 470
C-H: CN(C)C=CCCc1cc[c]cc1 + [H], 472

CSc1cc(C(F)(F)F)cc(-c2ccccc2)n1

C-S: [CH3] + FC(F)(F)c1cc([S])nc(-c2ccccc2)c1, 313
C-S: C[S] + FC(F)(F)c1c[c]nc(-c2ccccc2)c1, 355
C-C: CSc1c[c]cc(-c2ccccc2)n1 + F[C](F)F, 454
C-F: CSc1cc([C](F)F)cc(-c2ccccc2)n1 + [F], 497
C-C: CSc1cc(C(F)(F)F)c[c]n1 + [c]1ccccc1, 484
C-H: [CH2]Sc1cc(C(F)(F)F)cc(-c2ccccc2)n1 + [H], 397
C-H: CSc1[c]c(C(F)(F)F)cc(-c2ccccc2)n1 + [H], 483
C-H: CSc1cc(C(F)(F)F)[c]c(-c2ccccc2)n1 + [H], 477
C-H: CSc1cc(C(F)(F)F)cc(-c2[c]cccc2)n1 + [H], 467
C-H: CSc1cc(C(F)(F)F)cc(-c2c[c]ccc2)n1 + [H], 472
C-H: CSc1cc(C(F)(F)F)cc(-c2cc[c]cc2)n1 + [H], 473

[O-][N+]#CCO

C-C: [C]#[N+][O-] + [CH2]O, 377
C-O: [CH2]C#[N+][O-] + [OH], 325
C-H: [O-][N+]#C[CH]O + [H], 347
O-H: [O]CC#[N+][O-] + [H], 447

N#CCNC(=O)OCCc1ccccc1

C-C: [C]#N + [CH2]NC(=O)OCCc1ccccc1, 466
C-N: [CH2]C#N + [NH]C(=O)OCCc1ccccc1, 361
C-N: N#CC[NH] + O=[C]OCCc1ccccc1, 429
C-O: N#CCN[C]=O + [O]CCc1ccccc1, 427
C-O: N#CCNC([O])=O + [CH2]Cc1ccccc1, 392
C-C: [CH2]OC(=O)NCC#N + [CH2]c1ccccc1, 333
C-C: [CH2]COC(=O)NCC#N + [c]1ccccc1, 440
C-H: N#C[CH]NC(=O)OCCc1ccccc1 + [H], 359
N-H: N#CC[N]C(=O)OCCc1ccccc1 + [H], 460
C-H: N#CCNC(=O)O[CH]Cc1ccccc1 + [H], 419
C-H: N#CCNC(=O)OC[CH]c1ccccc1 + [H], 381
C-H: N#CCNC(=O)OCCc1[c]cccc1 + [H], 470
C-H: N#CCNC(=O)OCCc1c[c]ccc1 + [H], 470
C-H: N#CCNC(=O)OCCc1cc[c]cc1 + [H], 472